Computed geometry and vibrations (isolated molecules, Å, at the energy minimum)

**C[P@@](C/C=N/c1cccnc1)O[C@]1([Si](C)(C)CN)CC[C@H](CO)C1, C17H30N3O2PSi**

Harmonic vibrations (cm^-1): 15, 22, 38, 49, 55, 66, 82, 94, 96, 116, 117, 127, 137, 140, 144, 148, 164, 185, 195, 204, 209, 221, 227, 253, 265, 272, 286, 298, 304, 324, 331, 350, 379, 404, 418, 423, 479, 494, 529, 535, 564, 622, 624, 642, 647, 667, 680, 690, 700, 712, 718, 727, 754, 767, 796, 813, 820, 827, 832, 858, 859, 878, 890, 904, 921, 929, 931, 949, 969, 977, 983, 990, 998, 1001, 1037, 1046, 1054, 1056, 1060, 1070, 1096, 1102, 1125, 1131, 1135, 1174, 1194, 1211, 1220, 1221, 1249, 1262, 1265, 1266, 1273, 1282, 1288, 1300, 1316, 1321, 1337, 1350, 1356, 1369, 1374, 1392, 1408, 1433, 1446, 1453, 1458, 1459, 1462, 1464, 1465, 1472, 1473, 1482, 1486, 1503, 1514, 1518, 1620, 1630, 1662, 1682, 2980, 3001, 3018, 3021, 3026, 3028, 3028, 3049, 3054, 3054, 3059, 3061, 3076, 3077, 3102, 3105, 3109, 3113, 3115, 3118, 3118, 3123, 3129, 3180, 3182, 3196, 3211, 3499, 3582, 3720
Zero-point energy: 1196 kJ/mol
Entropy at 298.15 K (vibrations below 60 cm^-1 counted as 60): 754.4 J/(mol K)
Rotational constants (GHz): 0.310, 0.142, 0.120

54
C[P@@](C/C=N/c1cccnc1)O[C@]1([Si](C)(C)CN)CC[C@H](CO)C1 C17H30N3O2PSi
H 1.557 -0.168 -0.245
O -0.718 -0.019 0.005
H -0.204 3.152 -2.913
C -2.115 1.780 1.349
H -2.409 -1.986 1.389
H -3.650 1.899 -4.437
C 0.069 2.387 -2.185
H -3.434 -0.829 2.249
C 1.419 0.289 2.929
H 0.581 2.319 5.497
H 0.995 -0.168 2.043
H -1.676 -0.823 2.520
H 1.195 -0.068 -4.147
C 2.514 -2.569 0.128
H 0.024 0.883 -5.048
H 2.738 -3.640 0.098
H 0.071 1.948 1.421
H 4.177 0.126 4.634
C -0.283 -0.515 -1.303
H -1.883 -2.010 -1.282
C 1.480 -2.240 -0.939
C 0.130 0.128 -4.267
H -0.340 -0.791 -4.623
H 1.157 2.343 -2.122
C -2.460 -0.969 1.777
C 0.639 1.168 3.686
C 1.169 1.663 4.872
H -0.147 -2.677 0.398
C -2.504 0.948 -3.016
H 0.013 -3.873 -0.896
P -2.309 0.192 0.378
H 2.924 1.666 6.117
H -2.365 1.137 -5.060
O 2.018 -2.237 1.411
H -0.309 2.699 -1.209
H 3.443 -2.032 -0.083
C -0.819 -1.936 -1.517
N -2.673 1.696 -4.276
H 1.842 -2.660 -1.883
Si -0.659 0.743 -2.682
C 2.464 1.296 5.213
H -2.939 1.538 -2.209
N 2.658 -0.081 3.259
C 1.241 -0.726 -1.126
H -2.943 1.833 2.056
C 3.170 0.431 4.383
C 0.088 -2.812 -0.658
H -2.183 2.608 0.642
H -0.701 -2.206 -2.572
H 2.643 -1.684 1.896
H -3.023 -0.018 -2.994
N -0.678 1.443 3.273
C -0.808 1.769 2.044
H 1.813 -0.347 -1.974

**C[P@@](CC=O)[C@@]12CN[C@@H](OCc3nnsn3)[C@H]1O[C@@H](C(F)(F)F)C2, C12H16F3N4O3PS**

Harmonic vibrations (cm^-1): 20, 45, 46, 58, 64, 68, 73, 80, 102, 109, 151, 155, 181, 202, 224, 227, 244, 265, 269, 281, 305, 322, 328, 338, 355, 371, 399, 469, 488, 501, 523, 543, 552, 577, 594, 605, 638, 643, 665, 674, 685, 699, 735, 791, 797, 828, 834, 846, 866, 877, 897, 917, 943, 953, 969, 971, 992, 1002, 1011, 1044, 1051, 1079, 1083, 1111, 1130, 1144, 1162, 1184, 1190, 1192, 1198, 1206, 1219, 1224, 1258, 1294, 1299, 1305, 1320, 1329, 1331, 1350, 1356, 1371, 1400, 1409, 1422, 1434, 1454, 1460, 1470, 1476, 1489, 1495, 1501, 1504, 1528, 1754, 2926, 2931, 3025, 3033, 3042, 3044, 3049, 3059, 3081, 3114, 3126, 3133, 3134, 3170, 3175, 3599
Zero-point energy: 779 kJ/mol
Entropy at 298.15 K (vibrations below 60 cm^-1 counted as 60): 665.4 J/(mol K)
Rotational constants (GHz): 0.309, 0.204, 0.153

40
C[P@@](CC=O)[C@@]12CN[C@@H](OCc3nnsn3)[C@H]1O[C@@H](C(F)(F)F)C2 C12H16F3N4O3PS
H 0.651 -0.771 -3.984
C -0.346 -2.190 0.674
P -1.381 0.501 0.352
F 2.728 2.905 0.708
H 0.354 -2.787 1.266
H 1.267 -1.815 -2.174
C -2.321 -0.526 2.816
H 0.338 0.451 2.659
C 1.127 -0.733 -0.273
H -0.732 0.351 -3.924
H -2.548 -0.731 -1.382
N 0.576 2.305 -2.660
H -3.647 0.087 -0.275
O -1.566 -0.947 3.665
C -2.117 0.743 2.063
H -1.350 -2.450 0.996
H -1.492 1.431 2.628
F 0.656 2.742 1.266
C 0.017 -0.711 0.776
C 1.925 0.737 1.144
H -2.947 -1.467 0.183
H -3.078 1.223 1.867
C 0.124 -0.032 -3.376
H 1.380 -0.933 2.439
S 2.983 2.378 -2.673
H -1.017 -2.751 -1.243
C 0.521 -1.423 -1.476
O -0.407 -0.639 -2.210
H 2.940 0.421 1.401
C 1.863 2.217 1.453
O 1.713 0.545 -0.257
N -0.163 -2.499 -0.772
C 0.873 -0.124 1.913
C 1.061 1.093 -3.069
C -2.749 -0.530 -0.336
F 2.192 2.408 2.739
N 1.534 3.132 -2.399
H -3.209 -1.118 2.530
N 2.371 0.962 -3.150
H 1.877 -1.455 0.092

**C[P@@](CC=O)[C@@]12CN[C@H](OCc3nnsn3)[C@@H]1O[C@@H](C(F)(F)F)C2, C12H16F3N4O3PS**

Harmonic vibrations (cm^-1): 17, 22, 28, 35, 48, 54, 68, 75, 80, 110, 124, 140, 163, 171, 184, 220, 235, 240, 244, 266, 284, 315, 339, 343, 374, 396, 427, 464, 504, 509, 524, 546, 569, 606, 619, 627, 634, 665, 679, 685, 710, 721, 726, 812, 829, 835, 838, 859, 871, 889, 891, 910, 928, 959, 984, 993, 1013, 1022, 1029, 1039, 1058, 1070, 1105, 1127, 1142, 1146, 1163, 1180, 1182, 1191, 1197, 1200, 1215, 1238, 1257, 1274, 1292, 1294, 1306, 1318, 1328, 1342, 1356, 1370, 1386, 1408, 1418, 1423, 1438, 1447, 1457, 1468, 1473, 1486, 1499, 1513, 1532, 1768, 2937, 3003, 3036, 3043, 3050, 3060, 3069, 3072, 3074, 3096, 3104, 3122, 3123, 3130, 3135, 3553
Zero-point energy: 779 kJ/mol
Entropy at 298.15 K (vibrations below 60 cm^-1 counted as 60): 680.7 J/(mol K)
Rotational constants (GHz): 0.239, 0.133, 0.094

40
C[P@@](CC=O)[C@@]12CN[C@H](OCc3nnsn3)[C@@H]1O[C@@H](C(F)(F)F)C2 C12H16F3N4O3PS
N -1.401 0.934 1.026
C 0.501 -1.566 2.708
O 1.257 -1.019 -0.201
C 1.740 1.217 -0.742
S -2.478 -2.162 5.030
H 0.604 -2.327 1.930
C -0.012 -0.394 -0.259
H -2.352 -0.017 -2.021
C -0.446 1.888 0.462
N -0.369 -3.145 4.410
H 1.454 -1.512 3.232
H 0.314 2.203 1.186
H -1.427 -1.133 1.278
C 3.552 -0.550 -0.500
C 2.232 -0.016 0.010
N -1.362 -3.370 5.208
H -0.962 2.779 0.103
O -3.303 0.809 -4.258
H 2.090 2.142 -0.292
C -3.020 1.526 -3.328
F 3.515 -0.852 -1.797
F 3.925 -1.646 0.161
O 0.236 -0.299 2.169
C -2.268 1.066 -2.117
C 0.068 0.262 -3.430
H -1.784 1.211 1.920
N -1.669 -1.326 3.903
C -0.725 -0.315 1.108
H -0.045 -0.732 -2.997
H 2.354 0.189 1.076
H -2.660 1.551 -1.222
C 0.208 1.082 -0.678
H 1.110 0.413 -3.707
P -0.501 1.603 -2.316
H -0.617 -0.969 -0.958
C -0.556 -1.995 3.688
H -3.278 2.600 -3.349
H 2.099 1.184 -1.771
F 4.506 0.375 -0.326
H -0.533 0.312 -4.338

**C[P@@](CC=O)[C@@]12CN[C@H](OCc3nnsn3)[C@@H]1O[C@H](C(F)(F)F)C2, C12H16F3N4O3PS**

Harmonic vibrations (cm^-1): 19, 28, 35, 41, 49, 58, 65, 79, 95, 116, 123, 125, 156, 178, 191, 198, 244, 252, 269, 277, 310, 317, 344, 348, 360, 398, 409, 466, 486, 506, 516, 558, 577, 588, 604, 623, 635, 646, 669, 681, 714, 723, 789, 804, 821, 824, 840, 854, 871, 880, 908, 917, 924, 963, 981, 984, 1000, 1017, 1022, 1038, 1049, 1074, 1098, 1120, 1129, 1137, 1168, 1182, 1187, 1192, 1212, 1213, 1215, 1232, 1264, 1282, 1297, 1308, 1324, 1332, 1337, 1344, 1353, 1371, 1392, 1404, 1413, 1422, 1445, 1452, 1460, 1464, 1476, 1492, 1495, 1501, 1535, 1759, 2917, 3008, 3038, 3040, 3043, 3059, 3073, 3076, 3085, 3118, 3123, 3130, 3131, 3133, 3154, 3555
Zero-point energy: 779 kJ/mol
Entropy at 298.15 K (vibrations below 60 cm^-1 counted as 60): 677.7 J/(mol K)
Rotational constants (GHz): 0.284, 0.130, 0.100

40
C[P@@](CC=O)[C@@]12CN[C@H](OCc3nnsn3)[C@@H]1O[C@H](C(F)(F)F)C2 C12H16F3N4O3PS
H -1.079 -1.071 -2.111
H -0.340 2.563 -0.363
C -0.546 1.519 -0.142
F -0.383 -2.540 2.367
C 0.940 -2.379 2.305
H 3.363 3.424 0.750
H -1.237 1.480 0.706
H 1.220 -0.522 -1.614
H -2.045 1.113 -1.537
C 2.021 2.432 -1.678
N -2.813 -2.927 -2.563
N -1.084 0.869 -1.342
P 2.379 1.446 -0.178
H 1.316 3.243 -1.505
O 0.916 -1.713 0.024
C 0.713 0.685 0.178
C -2.025 -2.429 -0.267
H 1.281 0.604 2.323
C -3.086 -2.664 -1.297
H 1.623 1.773 -2.449
H -0.300 -0.092 1.921
H 2.957 2.857 -2.039
H 2.795 2.346 2.041
C 1.354 -1.318 1.308
C 2.530 2.808 1.091
C -0.894 -0.534 -1.180
H 0.543 3.274 1.936
H -1.130 -2.996 -0.517
C 1.306 3.648 1.228
F 1.474 -3.564 2.012
H -2.395 -2.750 0.703
O -1.744 -1.042 -0.151
N -5.181 -2.758 -1.981
N -4.412 -2.568 -0.960
O 1.099 4.653 0.588
F 1.362 -2.032 3.529
C 0.725 0.042 1.575
S -4.240 -3.046 -3.315
C 0.573 -0.566 -0.733
H 2.446 -1.271 1.339

**C[P@@](CC=O)[C@@]12CN[C@H](OCc3nnsn3)[C@H]1O[C@@H](C(F)(F)F)C2, C12H16F3N4O3PS**

Harmonic vibrations (cm^-1): 19, 44, 47, 54, 58, 74, 86, 90, 94, 101, 136, 153, 173, 179, 207, 234, 245, 260, 265, 280, 291, 314, 324, 341, 362, 393, 410, 464, 489, 512, 550, 561, 570, 588, 595, 612, 623, 638, 655, 670, 701, 712, 720, 753, 762, 781, 808, 827, 878, 894, 907, 932, 940, 972, 976, 983, 986, 998, 1013, 1019, 1056, 1084, 1100, 1138, 1144, 1149, 1167, 1180, 1196, 1209, 1211, 1214, 1219, 1249, 1282, 1284, 1292, 1295, 1319, 1323, 1329, 1340, 1346, 1354, 1386, 1392, 1415, 1424, 1427, 1450, 1463, 1483, 1492, 1494, 1501, 1504, 1544, 1771, 2916, 2949, 2993, 2997, 3029, 3039, 3041, 3046, 3076, 3080, 3120, 3124, 3144, 3155, 3159, 3577
Zero-point energy: 778 kJ/mol
Entropy at 298.15 K (vibrations below 60 cm^-1 counted as 60): 667.2 J/(mol K)
Rotational constants (GHz): 0.316, 0.186, 0.136

40
C[P@@](CC=O)[C@@]12CN[C@H](OCc3nnsn3)[C@H]1O[C@@H](C(F)(F)F)C2 C12H16F3N4O3PS
F 0.518 3.551 1.676
H 2.443 0.865 -0.474
H 3.250 -1.642 1.980
C 2.915 -1.030 1.135
C 1.415 0.885 -0.819
H -4.876 0.042 -0.532
N -3.440 1.837 1.599
H 4.853 -1.415 0.149
P 1.076 -1.238 1.061
C -1.746 -0.865 -0.313
H 1.431 1.119 -1.883
H -1.722 -2.195 -1.861
O -3.015 -0.604 -0.883
H -4.037 -0.542 0.922
C -3.924 0.024 -0.006
H -1.883 -1.210 0.719
F 2.352 3.334 0.558
C 3.765 -1.398 -0.050
H -1.005 0.717 -1.424
O -0.580 1.323 0.478
C 1.072 -3.039 0.691
F 1.766 1.826 1.981
O 3.354 -1.648 -1.158
H 1.447 -3.533 1.588
N -3.192 2.327 -0.627
H 3.176 -0.009 1.425
C 1.301 2.668 1.056
S -2.932 3.366 1.529
H 1.699 -3.317 -0.154
C 0.605 -0.396 -0.579
C 0.215 -1.382 -1.674
H 0.252 2.754 -0.757
H 0.904 -2.209 -1.807
N -2.838 3.464 -0.118
N -1.086 -1.872 -1.147
C -3.518 1.425 0.349
C 0.569 1.969 -0.065
H 0.119 -0.851 -2.628
C -0.760 0.272 -0.446
H 0.054 -3.370 0.509

**C[P@@](CC=O)[C@@H]1CC[C@@]2(C)CCCC[C@H]2[C@H]1C(C)(C)CCl, C18H32ClOP**

Harmonic vibrations (cm^-1): 34, 44, 52, 60, 73, 86, 97, 114, 137, 146, 162, 167, 192, 210, 219, 235, 245, 261, 274, 282, 298, 302, 311, 328, 339, 351, 356, 394, 411, 428, 438, 452, 468, 506, 512, 529, 542, 575, 625, 664, 712, 726, 738, 752, 770, 790, 827, 838, 862, 867, 889, 913, 915, 918, 929, 945, 954, 966, 980, 983, 997, 1011, 1015, 1022, 1028, 1040, 1044, 1068, 1096, 1110, 1122, 1133, 1145, 1153, 1177, 1182, 1188, 1195, 1207, 1222, 1234, 1256, 1260, 1283, 1290, 1292, 1296, 1313, 1322, 1329, 1331, 1351, 1358, 1366, 1375, 1377, 1380, 1383, 1399, 1405, 1411, 1414, 1418, 1424, 1447, 1466, 1474, 1485, 1487, 1493, 1495, 1498, 1500, 1504, 1504, 1506, 1516, 1516, 1522, 1526, 1767, 2936, 3016, 3019, 3021, 3027, 3033, 3034, 3034, 3036, 3036, 3039, 3044, 3045, 3053, 3061, 3064, 3070, 3070, 3082, 3089, 3090, 3091, 3101, 3104, 3105, 3108, 3114, 3124, 3127, 3127, 3130, 3156
Zero-point energy: 1241 kJ/mol
Entropy at 298.15 K (vibrations below 60 cm^-1 counted as 60): 663.6 J/(mol K)
Rotational constants (GHz): 0.346, 0.201, 0.170

53
C[P@@](CC=O)[C@@H]1CC[C@@]2(C)CCCC[C@H]2[C@H]1C(C)(C)CCl C18H32ClOP
H -0.207 -4.120 0.294
H -0.121 -3.131 -1.160
H -0.402 -0.240 -2.916
H -2.650 -1.650 1.249
H -2.987 0.816 -0.446
H 4.451 -0.363 0.018
P -2.082 0.771 1.791
H -1.232 1.977 3.704
H 3.292 -0.491 -2.731
H 2.357 0.368 0.831
H 2.260 -1.369 0.936
H 0.456 2.761 -1.544
H -1.482 3.115 2.363
H -0.417 2.745 0.725
H 1.163 -1.404 -1.319
H -0.869 1.624 -1.464
C 2.504 1.261 -1.783
C -2.080 -2.341 0.636
H 2.538 1.909 -2.663
C 3.602 -0.674 -0.593
C -0.381 0.583 1.054
C -0.575 -2.035 0.675
C 2.316 -0.541 0.230
H 0.233 0.362 1.933
C -0.194 -2.174 2.156
C -3.008 1.539 0.374
C 0.160 1.879 0.402
H -2.572 2.489 0.066
H 4.526 0.575 -2.112
H -5.051 0.836 0.836
C 3.545 0.154 -1.888
H -2.254 -3.357 0.984
C 0.124 -3.158 -0.100
H -2.861 2.495 3.274
H 1.253 -0.447 -3.488
H 3.766 -1.725 -0.838
H -1.022 -0.477 -0.705
O -4.873 2.810 1.165
H 0.861 -1.961 2.317
H 0.444 1.114 -3.672
C -4.424 1.744 0.812
C 0.567 0.254 -3.010
H 1.206 -3.112 0.009
C 1.082 -0.526 -0.675
C -1.883 2.239 2.870
C 1.080 0.700 -1.642
H 1.179 2.066 0.745
Cl -2.803 -2.262 -1.007
H -0.378 -3.197 2.487
H -0.781 -1.511 2.790
C -0.267 -0.619 0.073
C 0.151 1.803 -1.116
H 2.740 1.895 -0.923